## Acidities, calculated (gas phase, 298.15 K, from a machine-learned potential, ±2 kJ/mol)

### N#CCNC(=O)CO

ion formed: atom; deprotonation enthalpy (kJ/mol)
N#CC[N-]C(=O)CO: N; 1402.2
N#CCNC(=O)C[O-]: O; 1465.1
N#C[CH-]NC(=O)CO: C; 1474.7
N#CCNC(=O)[CH-]O: C; 1515.0

### N#Cc1ccc(CC(=O)NCB(O)O)cc1

N#Cc1ccc([CH-]C(=O)NCB(O)O)cc1: C; 1405.0
N#Cc1ccc(CC(=O)[N-]CB(O)O)cc1: N; 1420.3
N#Cc1ccc(CC(=O)NCB([O-])O)cc1: O; 1423.8

### NC(=O)CC(=O)NCC(=O)O

NC(=O)CC(=O)NCC(=O)[O-]: O; 1364.4
NC(=O)[CH-]C(=O)NCC(=O)O: C; 1386.8
[NH-]C(=O)CC(=O)NCC(=O)O: N; 1404.5
NC(=O)CC(=O)[N-]CC(=O)O: N; 1433.9
NC(=O)CC(=O)N[CH-]C(=O)O: C; 1460.2

### NC(=O)CC(=O)NCC(F)(F)F

NC(=O)CC(=O)[N-]CC(F)(F)F: N; 1408.1
NC(=O)[CH-]C(=O)NCC(F)(F)F: C; 1428.3
[NH-]C(=O)CC(=O)NCC(F)(F)F: N; 1431.2